# Calculated deprotonation enthalpies (gas phase, 298.15 K, ±0.5 kcal/mol)

## C=CC(=C)O

| ion formed | atom | deprotonation enthalpy (kcal/mol) |
| --- | --- | --- |
| C=CC(=C)[O-] | O | 354.2 |

## CNC(=O)CN[N+](=O)[O-]

| ion formed | atom | deprotonation enthalpy (kcal/mol) |
| --- | --- | --- |
| CNC(=O)C[N-][N+](=O)[O-] | N | 330.2 |
| C[N-]C(=O)CN[N+](=O)[O-] | N | 341.5 |
| CNC(=O)[CH-]N[N+](=O)[O-] | C | 353.4 |

## Oc1cccc(O)c1

| ion formed | atom | deprotonation enthalpy (kcal/mol) |
| --- | --- | --- |
| [O-]c1cccc(O)c1 | O | 347.0 |